Calculated forces (kJ/mol/nm, ±9) and positions (nm), distorted molecules. Atoms in the order of the SMILES, hydrogens last

OC/C=C\OCc1cccs1

Energy above the relaxed shape: 151.4 kJ/mol

atom Fx Fy Fz x y z
O1 -542 1567 502 0.2614 0.0034 -0.1640
C2 -107 1277 3431 0.2050 -0.1243 -0.1476
C3 2826 755 476 0.1788 -0.1529 0.0009
C4 447 -1023 1785 0.0596 -0.1646 0.0541
O5 -3260 1347 -395 -0.0468 -0.1849 -0.0208
C6 -2393 -1852 -1899 -0.1598 -0.1078 0.0370
C7 392 -346 94 -0.1436 0.0397 0.0336
C8 778 2402 -1133 -0.1593 0.1259 0.1372
C9 -1631 -1287 5994 -0.1271 0.2678 0.0915
C10 1756 5522 -3594 -0.0874 0.2639 -0.0308
S11 -177 -3606 -1294 -0.0900 0.1241 -0.1092
H12 1060 -1356 -700 0.1980 0.0705 -0.1248
H13 2170 -1585 -1203 0.2709 -0.1962 -0.1764
H14 -2345 -305 -1223 0.1207 -0.1336 -0.2046
H15 -1698 77 -1441 0.2705 -0.1524 0.0727
H16 719 324 -83 0.0349 -0.1812 0.1598
H17 791 277 -647 -0.1905 -0.1436 0.1389
H18 1947 660 1205 -0.2524 -0.1401 -0.0308
H19 -281 -153 366 -0.1794 0.0986 0.2383
H20 70 -1267 -1310 -0.1306 0.3559 0.1636
H21 -524 -1431 1069 -0.0546 0.3554 -0.0923

C#CCC(C)=O

Energy above the relaxed shape: 553.8 kJ/mol

atom Fx Fy Fz x y z
C1 -6665 -8833 3100 0.1261 0.2069 0.0426
C2 3226 3574 -1748 0.0526 0.1075 0.0851
C3 4193 5603 -6756 -0.0342 -0.0234 0.1181
C4 -9413 -3176 1231 -0.0781 -0.0774 -0.0076
C5 14325 12232 9202 -0.0241 -0.0869 -0.1383
O6 5135 1831 -911 -0.2039 -0.1289 0.0061
H7 2588 3352 -687 0.1872 0.2821 0.0298
H8 4618 -4250 2502 0.0283 -0.0859 0.1540
H9 -5089 1499 4181 -0.0871 0.0054 0.1916
H10 -9225 -8123 -11126 -0.0718 -0.1269 -0.1953
H11 -2987 -68 -9 0.0972 -0.1048 -0.1397
H12 -706 -3643 1019 -0.0087 0.0463 -0.1774

CC(=O)OOC(=O)CC(F)(F)F

Energy above the relaxed shape: 26.6 kJ/mol

atom Fx Fy Fz x y z
C1 322 -524 -840 -0.0003 0.2894 -0.2005
C2 -2136 169 700 -0.0267 0.2004 -0.0838
O3 1405 254 -815 -0.1337 0.1762 -0.0314
O4 895 -599 445 0.0910 0.1511 -0.0412
O5 638 2160 474 0.0705 0.0599 0.0699
C6 -893 -2856 -1921 0.0245 -0.0544 0.0272
O7 104 518 1369 0.0115 -0.0883 -0.0887
C8 2339 -881 -142 -0.0108 -0.1388 0.1490
C9 -1076 2017 70 0.0024 -0.2921 0.1251
F10 -55 -243 115 -0.0187 -0.3548 0.2406
F11 1238 -303 -200 0.1197 -0.3253 0.0798
F12 -456 -381 -73 -0.0872 -0.3326 0.0367
H13 -50 180 501 0.0084 0.2269 -0.2915
H14 -240 323 71 -0.0845 0.3545 -0.2143
H15 -133 9 150 0.0933 0.3442 -0.1917
H16 -334 -66 -336 0.0579 -0.1139 0.2319
H17 -1566 221 430 -0.1078 -0.1144 0.1786

O=C(O)CC(=O)OC1CC1

Energy above the relaxed shape: 36.6 kJ/mol

atom Fx Fy Fz x y z
O1 36 -40 -10 0.2641 -0.1861 -0.2839
C2 -39 42 9 0.1868 -0.1028 -0.2459
O3 -27 11 32 0.1668 0.0110 -0.3119
C4 18 2 -6 0.1067 -0.1264 -0.1183
C5 -11 -3 31 0.0151 -0.0172 -0.0703
O6 -2 2 -7 -0.0058 0.0876 -0.1275
O7 15 -10 -5 -0.0428 -0.0507 0.0450
C8 -74 80 -46 -0.1307 0.0470 0.0991
C9 -25 26 -19 -0.0729 0.1457 0.1943
C10 -3008 4663 -2895 -0.1583 0.0311 0.2441
H11 24 -15 -24 0.1009 0.0645 -0.2632
H12 -2 1 1 0.1773 -0.1504 -0.0389
H13 -8 -3 -3 0.0475 -0.2167 -0.1331
H14 22 1 8 -0.2084 0.0771 0.0307
H15 8 0 -11 -0.1140 0.2453 0.1941
H16 -3 -8 6 0.0332 0.1389 0.2127
H17 3074 -4808 3002 -0.1133 -0.0399 0.2882
H18 -1 57 -64 -0.2582 0.0519 0.2789

OB(O)[C@@H]1CC[C@H](CCl)C1

Energy above the relaxed shape: 118.4 kJ/mol

atom Fx Fy Fz x y z
O1 -1613 -208 526 -0.1214 0.0591 0.2268
B2 -1611 2220 4536 -0.1909 -0.0126 0.1271
O3 1115 128 -92 -0.3256 -0.0332 0.1545
C4 2085 -2716 -5649 -0.1113 -0.0483 0.0122
C5 1335 271 16 0.0048 -0.1518 0.0409
C6 -3431 1038 -2920 0.1411 -0.0794 0.0171
C7 2612 -908 -242 0.0971 0.0149 -0.1062
C8 -4086 690 2572 0.2085 0.1211 -0.1375
Cl9 -160 540 -961 0.1604 0.2245 -0.2688
C10 731 -1571 2436 -0.0369 0.0701 -0.0662
H11 962 -440 -1257 -0.1818 0.0830 0.3024
H12 -398 -303 -415 -0.3671 -0.0819 0.0849
H13 531 1151 998 -0.1728 -0.1072 -0.0663
H14 -540 598 97 0.0064 -0.2442 -0.0199
H15 -291 -538 1031 0.0059 -0.1811 0.1427
H16 1090 -1007 -317 0.2236 -0.1401 -0.0030
H17 580 1274 2034 0.1597 -0.0129 0.0932
H18 -647 66 370 0.0982 -0.0477 -0.1976
H19 2664 -1204 -558 0.2972 0.0777 -0.1586
H20 560 -251 -354 0.2099 0.1863 -0.0484
H21 -87 226 55 -0.0203 0.1523 0.0028
H22 -1399 942 -1907 -0.0925 0.1002 -0.1464

NCCC(=O)OCOc1ccccc1

Energy above the relaxed shape: 15.1 kJ/mol

atom Fx Fy Fz x y z
N1 17 -41 -18 0.4104 -0.1805 0.1673
C2 -23 1 21 0.3027 -0.1134 0.2394
C3 14 -20 0 0.2297 -0.0180 0.1467
C4 -16 -13 -25 0.1598 -0.0901 0.0350
O5 4 6 10 0.1512 -0.2093 0.0227
O6 11 3 1 0.1062 -0.0018 -0.0532
C7 -21 16 27 0.0302 -0.0589 -0.1590
O8 10 -26 -9 -0.1008 -0.0848 -0.1204
C9 -23 138 8 -0.1867 0.0218 -0.1111
C10 32 -20 -11 -0.1463 0.1549 -0.1098
C11 -23 -15 7 -0.2430 0.2549 -0.1013
C12 -38 -14 -1 -0.3778 0.2233 -0.0926
C13 77 91 4 -0.4166 0.0895 -0.0925
C14 983 3505 21 -0.3217 -0.0111 -0.1017
H15 -17 11 -8 0.4708 -0.2293 0.2320
H16 14 26 20 0.3705 -0.2505 0.1060
H17 10 10 -6 0.2303 -0.1825 0.2838
H18 -3 -1 -5 0.3468 -0.0553 0.3204
H19 -10 11 7 0.1541 0.0394 0.2004
H20 1 6 -4 0.2994 0.0533 0.1026
H21 7 -17 -7 0.0730 -0.1543 -0.1874
H22 2 4 -3 0.0341 0.0139 -0.2397
H23 8 5 0 -0.0418 0.1814 -0.1128
H24 6 6 0 -0.2116 0.3583 -0.1004
H25 1 5 1 -0.4518 0.3016 -0.0857
H26 -12 -5 1 -0.5212 0.0633 -0.0857
H27 -1012 -3671 -30 -0.3475 -0.1070 -0.1026